**Conformers, calculated (gas phase, atoms numbered as in the SMILES, hydrogens last, ±0.4 kJ/mol)**

CC(=O)C1=CCCS1(=O)=O:

conformer  shape             ΔE (kJ/mol)
1          C1-C2-C4-C5 173°  0.0
2          C1-C2-C4-C5 -8°   14.6

CS[C@@H](C=O)CCO:

conformer  shape                                                                                                                      ΔE (kJ/mol)
1          C1-S2-C3-C4 -69°; S2-C3-C4-O5 109°; S2-C3-C6-C7 61°; C3-C6-C7-O8 -77°; C6-C7-O8-H18 64°                                    0.0
2          C1-S2-C3-C4 -68°; S2-C3-C4-O5 107°; S2-C3-C6-C7 62°; C3-C6-C7-O8 59°; C6-C7-O8-H18 -173°                                   0.4
3          C1-S2-C3-C4 68°; S2-C3-C4-O5 -99°; S2-C3-C6-C7 176°; C3-C6-C7-O8 65°; C6-C7-O8-H18 -167°                                   1.8
4          C1-S2-C3-C4 -68°; S2-C3-C4-O5 113°; S2-C3-C6-C7 -179°; C3-C6-C7-O8 93°; C6-C7-O8-H18 -48°; hydrogen bond O8-H···O5 1.95 Å  3.3
5          C1-S2-C3-C4 70°; S2-C3-C4-O5 -102°; S2-C3-C6-C7 176°; C3-C6-C7-O8 -63°; C6-C7-O8-H18 174°                                  4.0

CSC[C@@H](C)CC(C)=O:

conformer  shape                                                                    ΔE (kJ/mol)
1          C1-S2-C3-C4 -69°; S2-C3-C4-C5 -176°; C3-C4-C6-C7 84°; C4-C6-C7-C8 -147°  0.0
2          C1-S2-C3-C4 -68°; S2-C3-C4-C5 175°; C3-C4-C6-C7 166°; C4-C6-C7-C8 170°   4.2

O=CCOC(=O)CBr:

conformer  shape                                                                 ΔE (kJ/mol)
1          O1-C2-C3-O4 -1°; C2-C3-O4-C5 -75°; C3-O4-C5-O6 -4°; O4-C5-C7-Br8 79°  0.0
2          O1-C2-C3-O4 -179°; C2-C3-O4-C5 70°; C3-O4-C5-O6 2°; O4-C5-C7-Br8 83°  1.9
3          O1-C2-C3-O4 1°; C2-C3-O4-C5 -74°; C3-O4-C5-O6 -9°; O4-C5-C7-Br8 161°  2.4
4          O1-C2-C3-O4 0°; C2-C3-O4-C5 73°; C3-O4-C5-O6 6°; O4-C5-C7-Br8 71°     3.8
5          O1-C2-C3-O4 166°; C2-C3-O4-C5 167°; C3-O4-C5-O6 3°; O4-C5-C7-Br8 78°  5.5